# Proton affinities of CC(=O)CCCC(C)C, computed (gas phase, 298.15 K, ±0.02 eV)

ion formed,atom,proton affinity (eV)
CC(=[OH+])CCCC(C)C,O,8.693